Geometry (calculated, isolated molecules, Å, at the energy minimum):

24
C8H9NO5S
H -2.132 -1.984 -1.853
H 0.508 1.758 2.364
C 0.202 -1.204 -0.231
H -0.465 0.263 1.166
H 2.937 1.280 -1.252
S -1.096 -2.309 0.237
C 0.646 2.533 1.613
O -1.472 -1.993 1.584
C 1.102 -1.580 -1.215
O -1.031 2.892 -0.007
H -2.679 -0.791 -0.628
O 1.441 2.167 0.558
N -0.760 2.916 1.176
C 2.175 0.567 -0.977
C 2.096 -0.676 -1.584
O -1.505 3.226 2.089
C 0.262 0.037 0.400
O -0.701 -3.637 -0.123
H 1.057 3.434 2.056
H -3.263 -2.479 -0.559
H 2.814 -0.944 -2.345
C 1.262 0.917 0.015
H 1.031 -2.560 -1.662
C -2.429 -1.831 -0.819
SMILES: CS(=O)(=O)c1cccc(OC[N+](=O)[O-])c1